Calculated forces (±9 kJ/mol/nm), one bond to hydrogen stretched or pressed. Atoms in the order of the SMILES, hydrogens last

molecule                             bond     relaxed length (nm)  length (nm)  force on H, away from its neighbour (kJ/mol/nm)  energy above the relaxed shape (kJ/mol)
CC(=O)N/C=C/C=C/C=C\c1ccccc1         C16–H31  0.1083               0.0952       6410                                             36.7
Cc1ccc(/C=C/[C@H]2C[C@H]2C(N)=O)cc1  C14–H29  0.1082               0.1405       -4589                                            100.1
C#C[C@H](N)C(=O)NCc1ccc(C#N)cc1      C11–H25  0.1081               0.0994       3749                                             14.8
CC(=O)CC[C@H](O)[C@H](N)O            C4–H14   0.1094               0.1422       -4230                                            93.9
CC=C=CC                              C2–H9    0.1086               0.1302       -3877                                            51.8
OB(O)CSCCF                           C6–H13   0.1089               0.1415       -4338                                            96.0
FC[C@H]1O[C@@H]1F                    C5–H10   0.1080               0.1296       -4052                                            53.7